Conformers (calculated, gas phase, atoms numbered as in the SMILES, hydrogens last, ±0.1 kcal/mol):

**C=C/C=C(\O)CC(=O)OC**

conformer: shape, relative energy (kcal/mol)
1: C1-C2-C3-C4 178°; C3-C4-O5-H15 157°; C3-C4-C6-C7 -133°; C4-C6-C7-O8 -40°; C6-C7-O9-C10 178°; hydrogen bond O5-H···O8 1.90 Å, 0.00
2: C1-C2-C3-C4 178°; C3-C4-O5-H15 161°; C3-C4-C6-C7 -120°; C4-C6-C7-O8 117°; C6-C7-O9-C10 178°, 2.03
3: C1-C2-C3-C4 -3°; C3-C4-O5-H15 -161°; C3-C4-C6-C7 135°; C4-C6-C7-O8 42°; C6-C7-O9-C10 -178°; hydrogen bond O5-H···O8 1.88 Å, 2.37
4: C1-C2-C3-C4 -178°; C3-C4-O5-H15 9°; C3-C4-C6-C7 -111°; C4-C6-C7-O8 22°; C6-C7-O9-C10 -178°, 3.59
5: C1-C2-C3-C4 177°; C3-C4-O5-H15 -4°; C3-C4-C6-C7 -14°; C4-C6-C7-O8 84°; C6-C7-O9-C10 178°, 4.15

**C=C/C=C(\O)CC(C)(C)C**

1: C1-C2-C3-C4 180°; C3-C4-O5-H15 0°; C3-C4-C6-C7 101°; C4-C6-C7-C8 -179°, 0.00
2: C1-C2-C3-C4 -39°; C3-C4-O5-H15 -5°; C3-C4-C6-C7 -105°; C4-C6-C7-C8 -64°, 0.73
3: C1-C2-C3-C4 -39°; C3-C4-O5-H15 -5°; C3-C4-C6-C7 98°; C4-C6-C7-C8 179°, 0.88
4: C1-C2-C3-C4 -177°; C3-C4-O5-H15 2°; C3-C4-C6-C7 1°; C4-C6-C7-C8 -63°, 3.24

**C=C/C=C(\O)CC(C)C**

1: C1-C2-C3-C4 178°; C3-C4-O5-H14 -1°; C3-C4-C6-C7 116°; C4-C6-C7-C8 176°, 0.00
2: C1-C2-C3-C4 -39°; C3-C4-O5-H14 -5°; C3-C4-C6-C7 -121°; C4-C6-C7-C8 60°, 0.73
3: C1-C2-C3-C4 39°; C3-C4-O5-H14 5°; C3-C4-C6-C7 -116°; C4-C6-C7-C8 62°, 0.78
4: C1-C2-C3-C4 180°; C3-C4-O5-H14 0°; C3-C4-C6-C7 93°; C4-C6-C7-C8 -174°, 1.25
5: C1-C2-C3-C4 179°; C3-C4-O5-H14 0°; C3-C4-C6-C7 101°; C4-C6-C7-C8 64°, 1.51

**C=C/C=C(\O)CC1CC1**

1: C1-C2-C3-C4 -179°; C3-C4-O5-H14 -166°; C3-C4-C6-C7 130°; C4-C6-C7-C8 158°, 0.00
2: C1-C2-C3-C4 -178°; C3-C4-O5-H14 2°; C3-C4-C6-C7 5°; C4-C6-C7-C8 -153°, 0.49
3: C1-C2-C3-C4 180°; C3-C4-O5-H14 -1°; C3-C4-C6-C7 117°; C4-C6-C7-C8 -152°, 0.58
4: C1-C2-C3-C4 -39°; C3-C4-O5-H14 -6°; C3-C4-C6-C7 -6°; C4-C6-C7-C8 84°, 1.25
5: C1-C2-C3-C4 179°; C3-C4-O5-H14 176°; C3-C4-C6-C7 113°; C4-C6-C7-C8 -83°, 1.65